Vibrations, computed (gas phase, harmonic)

C=C/C=C(\B(O)O)C(=O)CN, C6H10BNO3

Frequencies (harmonic, cm-1): 32, 78, 99, 122, 145, 172, 203, 208, 297, 310, 341, 360, 380, 447, 513, 534, 591, 667, 701, 720, 743, 832, 853, 896, 941, 958, 981, 1020, 1043, 1047, 1123, 1133, 1171, 1224, 1266, 1286, 1322, 1334, 1406, 1429, 1449, 1466, 1502, 1613, 1635, 1670, 1702, 2986, 3064, 3141, 3145, 3228, 3248, 3518, 3616, 3630, 3844
Zero-point energy: 439 kJ/mol
Entropy at 298.15 K (vibrations below 60 cm^-1 counted as 60): 449.4 J/(mol K)
Rotational constants (GHz): 1.275, 0.807, 0.498

C=C/C=C(/B(O)O)C(=O)F, C5H6BFO3

Frequencies (harmonic, cm-1): 27, 85, 113, 156, 175, 229, 321, 322, 354, 384, 410, 549, 550, 631, 654, 690, 743, 804, 808, 957, 962, 978, 987, 1033, 1038, 1097, 1166, 1265, 1331, 1375, 1410, 1442, 1462, 1618, 1670, 1807, 3149, 3150, 3236, 3254, 3747, 3864
Zero-point energy: 299 kJ/mol
Entropy at 298.15 K (vibrations below 60 cm^-1 counted as 60): 412.5 J/(mol K)
Rotational constants (GHz): 1.666, 1.037, 0.639

C=C/C=C(\B(O)O)C(=O)F, C5H6BFO3

Frequencies (harmonic, cm-1): 40, 87, 119, 162, 196, 231, 299, 325, 361, 387, 435, 532, 564, 635, 695, 707, 740, 754, 794, 958, 960, 985, 987, 1043, 1048, 1110, 1199, 1278, 1321, 1326, 1412, 1450, 1467, 1615, 1671, 1808, 3148, 3163, 3229, 3250, 3726, 3848
Zero-point energy: 299 kJ/mol
Entropy at 298.15 K (vibrations below 60 cm^-1 counted as 60): 410.4 J/(mol K)
Rotational constants (GHz): 1.568, 1.086, 0.642

C=C/C=C(/B(O)O)C(=O)OC, C6H9BO4

Frequencies (harmonic, cm-1): 21, 82, 101, 135, 160, 176, 180, 188, 298, 338, 350, 365, 384, 426, 546, 552, 637, 678, 693, 790, 827, 854, 933, 953, 972, 980, 1031, 1034, 1079, 1132, 1184, 1191, 1223, 1300, 1323, 1381, 1414, 1438, 1456, 1484, 1496, 1508, 1615, 1671, 1723, 3068, 3145, 3148, 3154, 3180, 3233, 3251, 3676, 3863
Zero-point energy: 407 kJ/mol
Entropy at 298.15 K (vibrations below 60 cm^-1 counted as 60): 445.1 J/(mol K)
Rotational constants (GHz): 1.110, 0.985, 0.526

C=C/C=C(/B(O)O)C(=O)P(C)C, C7H12BO3P

Frequencies (harmonic, cm-1): 40, 57, 76, 94, 128, 157, 165, 172, 188, 209, 237, 250, 265, 314, 338, 379, 411, 458, 526, 548, 616, 686, 688, 720, 738, 740, 794, 828, 847, 899, 921, 948, 963, 970, 976, 1031, 1035, 1097, 1144, 1229, 1319, 1329, 1334, 1365, 1389, 1438, 1457, 1463, 1464, 1476, 1478, 1608, 1638, 1671, 3037, 3042, 3123, 3129, 3143, 3143, 3147, 3151, 3173, 3246, 3676, 3857
Zero-point energy: 492 kJ/mol
Entropy at 298.15 K (vibrations below 60 cm^-1 counted as 60): 500.7 J/(mol K)
Rotational constants (GHz): 0.866, 0.676, 0.437

C=C/C=C(/B(O)O)C(=O)c1ccc(Cl)cc1, C11H10BClO3

Frequencies (harmonic, cm-1): 30, 52, 63, 71, 100, 118, 153, 176, 210, 234, 265, 308, 317, 338, 368, 384, 417, 458, 492, 529, 550, 560, 631, 637, 686, 706, 720, 755, 769, 791, 848, 853, 896, 945, 961, 965, 983, 996, 1025, 1028, 1034, 1079, 1117, 1122, 1125, 1192, 1206, 1281, 1312, 1326, 1328, 1365, 1393, 1430, 1442, 1459, 1525, 1611, 1616, 1638, 1673, 1681, 3144, 3148, 3186, 3201, 3204, 3217, 3218, 3246, 3708, 3858
Zero-point energy: 505 kJ/mol
Entropy at 298.15 K (vibrations below 60 cm^-1 counted as 60): 520.4 J/(mol K)
Rotational constants (GHz): 0.839, 0.239, 0.209